Calculated positions (bohr), relaxed molecules. Atoms in the order of the SMILES, hydrogens last

# CP(C)[C@@H](O)CC(=O)CC(C)(C)C

{"atoms": ["C", "P", "C", "C", "O", "C", "C", "O", "C", "C", "C", "C", "C", "H", "H", "H", "H", "H", "H", "H", "H", "H", "H", "H", "H", "H", "H", "H", "H", "H", "H", "H", "H", "H"],
 "positions": [[2.351, 0.199, 6.498], [1.339, -3.066, 5.899], [-1.048, -3.376, 8.392], [-0.806, -2.531, 3.181], [-2.494, -0.502, 3.667], [0.7, -2.058, 0.779], [-0.955, -1.685, -1.521], [-3.244, -1.882, -1.392], [0.342, -1.038, -3.976], [0.097, 1.775, -4.726], [-2.641, 2.422, -5.364], [1.022, 3.485, -2.592], [1.74, 2.191, -7.06], [0.75, 1.49, 6.52], [3.704, 0.805, 5.07], [3.306, 0.255, 8.322], [-0.105, -3.419, 10.222], [-2.389, -1.816, 8.34], [-2.06, -5.153, 8.157], [-1.872, -4.292, 2.952], [-3.704, -0.546, 2.305], [1.901, -0.389, 0.977], [1.97, -3.644, 0.391], [2.345, -1.516, -3.841], [-0.506, -2.194, -5.461], [-2.776, 4.403, -5.917], [-3.321, 1.27, -6.931], [-3.889, 2.106, -3.761], [-0.159, 3.315, -0.909], [2.968, 3.036, -2.069], [0.971, 5.454, -3.194], [1.581, 4.14, -7.714], [1.159, 0.951, -8.599], [3.725, 1.814, -6.646]]}

# CC(C)(C)[C@@H]1O[C@H]1OC(F)(F)F

{"atoms": ["C", "C", "C", "C", "C", "O", "C", "O", "C", "F", "F", "F", "H", "H", "H", "H", "H", "H", "H", "H", "H", "H", "H"],
 "positions": [[1.158, -0.721, 4.019], [1.914, -0.005, 1.326], [4.537, -1.052, 0.724], [1.921, 2.861, 1.027], [0.062, -1.253, -0.452], [0.112, -0.499, -3.087], [-2.051, 0.008, -1.658], [-4.167, -1.497, -2.196], [-5.841, -0.441, -3.798], [-7.613, -2.121, -4.287], [-4.782, 0.286, -5.959], [-6.94, 1.605, -2.795], [1.166, -2.765, 4.276], [2.485, 0.095, 5.366], [-0.728, -0.02, 4.471], [5.938, -0.243, 2.0], [5.076, -0.594, -1.21], [4.581, -3.102, 0.94], [0.135, 3.688, 1.637], [3.413, 3.675, 2.191], [2.267, 3.399, -0.929], [-0.138, -3.282, -0.227], [-2.507, 1.979, -1.373]]}